**Geometry and vibrations (computed, gas phase, Å, at the energy minimum)**

CC(C)[C@H]1CCCC[C@H]1C(C)(C)C, C13H26:

Frequencies (harmonic, cm-1): 41, 107, 118, 157, 185, 206, 220, 230, 249, 271, 276, 298, 300, 315, 321, 332, 366, 387, 416, 424, 449, 474, 517, 597, 667, 732, 765, 813, 858, 867, 912, 914, 927, 940, 945, 950, 960, 968, 988, 1028, 1040, 1048, 1053, 1084, 1103, 1110, 1126, 1161, 1180, 1200, 1221, 1232, 1271, 1277, 1283, 1309, 1321, 1341, 1344, 1367, 1374, 1386, 1388, 1389, 1399, 1402, 1405, 1408, 1415, 1429, 1434, 1484, 1486, 1489, 1490, 1494, 1496, 1497, 1506, 1510, 1511, 1515, 1520, 1523, 1526, 2954, 3009, 3013, 3023, 3025, 3028, 3029, 3035, 3036, 3043, 3048, 3068, 3069, 3074, 3087, 3092, 3094, 3099, 3102, 3103, 3105, 3110, 3115, 3119, 3129, 3133
Zero-point energy: 968 kJ/mol
Entropy at 298.15 K (vibrations below 60 cm^-1 counted as 60): 486.8 J/(mol K)
Rotational constants (GHz): 0.941, 0.688, 0.514

39
C13H26
C -1.905 1.105 -0.460
H 1.559 1.037 3.033
H 0.482 0.605 -3.842
C 0.063 1.068 -2.948
H -0.236 1.035 1.585
H -0.526 -1.327 2.293
H 2.354 1.072 -0.596
H -0.953 1.384 -3.189
H -3.821 0.321 0.113
H 1.224 -0.690 3.190
C 2.383 1.092 0.492
H -1.694 -0.961 -2.472
H -0.680 -1.942 -1.412
H 1.122 -0.190 -1.625
H -2.434 0.221 2.141
C 0.023 0.223 0.889
C 1.541 -0.016 1.130
C 0.079 0.085 -1.777
H -2.055 1.957 0.211
C -0.847 -0.962 1.316
H -2.800 -0.857 -0.680
C 2.022 -1.386 0.641
H -0.730 -1.796 0.623
C -0.394 0.801 -0.488
H -2.238 1.435 -1.446
H 0.095 1.778 -0.543
H 3.099 -1.472 0.795
H -0.178 -1.617 -3.066
H 2.860 -0.142 2.845
H 0.647 1.960 -2.724
H 3.425 0.984 0.798
C 1.805 0.049 2.640
C -2.316 -0.560 1.383
H 2.040 2.075 0.821
H 1.545 -2.191 1.201
C -2.792 -0.035 0.036
H -2.928 -1.406 1.699
C -0.664 -1.183 -2.192
H 1.823 -1.553 -0.416

CC(C)[C@H]1CCCC[C@@H]1C(C)(C)C, C13H26:

Frequencies (harmonic, cm-1): 65, 84, 132, 148, 173, 216, 225, 240, 249, 262, 274, 282, 295, 315, 349, 361, 368, 403, 413, 432, 468, 478, 503, 560, 578, 757, 786, 832, 867, 878, 910, 923, 936, 943, 947, 958, 961, 976, 990, 1028, 1037, 1047, 1058, 1079, 1094, 1112, 1123, 1159, 1184, 1213, 1224, 1230, 1258, 1269, 1277, 1296, 1321, 1335, 1342, 1354, 1374, 1377, 1383, 1390, 1398, 1398, 1402, 1407, 1413, 1424, 1433, 1484, 1488, 1491, 1492, 1494, 1495, 1500, 1505, 1510, 1511, 1514, 1518, 1522, 1532, 2977, 2990, 3010, 3016, 3018, 3024, 3025, 3029, 3029, 3033, 3036, 3067, 3073, 3084, 3087, 3089, 3094, 3100, 3101, 3105, 3109, 3114, 3117, 3120, 3122, 3161
Zero-point energy: 968 kJ/mol
Entropy at 298.15 K (vibrations below 60 cm^-1 counted as 60): 487.6 J/(mol K)
Rotational constants (GHz): 0.854, 0.735, 0.485

39
C13H26
H 2.149 2.645 0.355
H -3.605 -1.507 0.836
C 0.625 0.418 -0.197
C 2.010 -0.117 -0.604
H -0.298 2.823 2.185
C -0.380 -0.765 -0.242
C 0.702 1.213 1.151
H -0.007 -1.514 0.469
H 1.783 -0.091 -2.738
H 1.963 2.675 2.108
H 2.882 1.381 1.351
H -2.851 -2.248 -0.566
H -0.278 -0.243 2.469
H 2.728 0.699 -0.635
H -2.744 -0.023 -1.747
C -2.560 0.470 -0.792
H -1.081 -2.231 -1.670
H -1.803 0.023 1.147
C -2.644 -1.741 0.376
H 0.326 1.142 -0.968
C -1.833 -0.461 0.174
H -1.415 1.842 1.250
C 0.670 0.281 2.365
H -1.996 1.381 -0.988
H 0.832 0.859 3.277
C 2.029 -0.816 -1.956
H -0.656 -0.685 -2.381
H 1.462 -0.467 2.305
H -2.120 -2.440 1.028
H 1.002 -2.414 -2.986
H 1.318 -2.727 -1.285
H 3.037 -1.179 -2.167
C -0.414 2.260 1.256
C -0.352 -1.421 -1.630
C 2.007 2.018 1.238
C 1.024 -1.951 -1.998
H -0.343 2.969 0.429
H -3.529 0.760 -0.383
H 2.360 -0.816 0.164

CC(C)[C@H]1CCCC[C@@H]1C(N)=O, C10H19NO:

Frequencies (harmonic, cm-1): 45, 52, 86, 124, 140, 145, 219, 231, 245, 257, 283, 321, 329, 352, 423, 454, 491, 501, 573, 590, 640, 758, 790, 820, 864, 870, 898, 921, 934, 966, 973, 991, 1042, 1055, 1070, 1080, 1094, 1109, 1123, 1172, 1189, 1220, 1238, 1251, 1272, 1303, 1316, 1333, 1356, 1367, 1372, 1378, 1391, 1396, 1401, 1409, 1424, 1430, 1490, 1492, 1492, 1497, 1504, 1509, 1513, 1517, 1624, 1759, 3009, 3015, 3016, 3024, 3026, 3028, 3032, 3034, 3035, 3075, 3076, 3080, 3086, 3104, 3105, 3109, 3112, 3608, 3753
Zero-point energy: 740 kJ/mol
Entropy at 298.15 K (vibrations below 60 cm^-1 counted as 60): 472.8 J/(mol K)
Rotational constants (GHz): 0.939, 0.921, 0.579

31
C10H19NO
H 3.285 0.923 -1.640
C 1.622 0.198 -0.462
C 2.196 0.985 -1.635
C -0.449 -0.098 1.012
H -2.316 -0.154 2.098
H -0.331 -1.187 1.049
H 0.892 -1.315 2.879
H 2.082 0.600 0.446
H 3.104 -1.367 -0.580
H -2.039 1.319 1.183
C -0.710 -0.160 -1.477
H -2.698 -1.423 0.004
H -3.794 -0.055 0.091
H 1.647 -1.710 -1.503
O 0.346 1.741 2.328
H -2.325 1.256 -1.401
C 0.106 0.423 -0.323
H -0.050 1.507 -0.309
H -2.750 -0.262 -2.175
H 1.843 0.592 -2.589
H 1.918 2.037 -1.577
C 0.292 0.535 2.173
C -2.743 -0.330 -0.015
N 0.875 -0.329 3.048
C 2.018 -1.272 -0.576
C -2.192 0.171 -1.344
C -1.940 0.232 1.149
H -0.592 -1.248 -1.494
H 1.395 0.051 3.818
H -0.330 0.214 -2.428
H 1.640 -1.871 0.252

CC(C)[C@H]1CCCC[C@H]1C=O, C10H18O:

Frequencies (harmonic, cm-1): 52, 68, 96, 146, 180, 235, 236, 273, 285, 327, 356, 374, 411, 432, 454, 482, 530, 631, 796, 824, 854, 878, 911, 916, 932, 970, 977, 986, 1003, 1024, 1071, 1079, 1110, 1123, 1150, 1169, 1193, 1203, 1235, 1266, 1279, 1305, 1330, 1334, 1351, 1355, 1373, 1382, 1390, 1398, 1405, 1408, 1425, 1433, 1490, 1493, 1497, 1499, 1508, 1511, 1512, 1528, 1766, 2925, 2978, 3000, 3016, 3023, 3025, 3027, 3030, 3031, 3074, 3077, 3083, 3085, 3092, 3098, 3104, 3126, 3127
Zero-point energy: 695 kJ/mol
Entropy at 298.15 K (vibrations below 60 cm^-1 counted as 60): 441.8 J/(mol K)
Rotational constants (GHz): 1.334, 0.963, 0.653

29
C10H18O
C -0.423 -2.497 0.978
H 0.058 -0.855 -1.202
H -1.132 -3.137 1.503
H -1.726 0.815 -1.254
H 2.367 0.353 -1.323
C 0.103 1.907 -1.505
C 1.195 -0.070 0.415
H -2.992 -0.611 -0.360
H 0.428 -2.340 1.637
C 1.405 2.185 -0.768
C -1.096 -1.190 0.568
H 0.420 1.383 1.926
C 2.092 0.875 -0.402
H 3.018 1.058 0.145
C -0.164 -0.304 -0.278
H 1.196 2.768 0.133
H 2.071 2.790 -1.383
C -2.398 -1.501 -0.165
O 1.506 -0.054 2.793
H -2.187 -1.985 -1.122
H -1.143 1.560 0.216
H -1.347 -0.635 1.481
C -0.823 1.019 -0.681
H -0.403 2.841 -1.755
H 1.716 -1.020 0.525
H 0.329 1.406 -2.451
C 1.020 0.462 1.813
H -3.009 -2.184 0.423
H -0.078 -3.040 0.095